Conformers, computed (isolated molecules, atoms numbered as in the SMILES, hydrogens last, ±0.4 kJ/mol):

O=C(N[C@@H]1CCCc2ncncc21)[C@H]1CC[C@@H](Cl)C1:

conformer  shape                                                   energy above the lowest (kJ/mol)
1          O1-C2-N3-C4 9°; C2-N3-C4-C5 -146°; O1-C2-C14-C15 127°   0.0
2          O1-C2-N3-C4 -2°; C2-N3-C4-C5 -138°; O1-C2-C14-C15 111°  0.7
3          O1-C2-N3-C4 -8°; C2-N3-C4-C5 -79°; O1-C2-C14-C15 103°   1.1
4          O1-C2-N3-C4 -2°; C2-N3-C4-C5 -75°; O1-C2-C14-C15 -25°   6.0
5          O1-C2-N3-C4 2°; C2-N3-C4-C5 67°; O1-C2-C14-C15 113°     7.3

CN(C)[C@@H]1CCC[C@H]1P(C)C:

conformer  shape                                 energy above the lowest (kJ/mol)
1          C1-N2-C4-C5 -177°; C7-C8-P9-C10 -58°  0.0
2          C1-N2-C4-C5 -72°; C7-C8-P9-C10 -60°   0.3
3          C1-N2-C4-C5 -164°; C7-C8-P9-C10 -73°  2.9
4          C1-N2-C4-C5 -175°; C7-C8-P9-C10 -45°  4.8
5          C1-N2-C4-C5 -173°; C7-C8-P9-C10 179°  6.4

C#CC/C=C/O[C@@H](C=C)C(C)C:

conformer  shape                                                                                      energy above the lowest (kJ/mol)
1          C2-C3-C4-C5 -120°; C4-C5-O6-C7 -8°; C5-O6-C7-C8 82°; O6-C7-C8-C9 5°; O6-C7-C10-C11 -58°    0.0
2          C2-C3-C4-C5 0°; C4-C5-O6-C7 175°; C5-O6-C7-C8 70°; O6-C7-C8-C9 -119°; O6-C7-C10-C11 58°    0.3
3          C2-C3-C4-C5 0°; C4-C5-O6-C7 -7°; C5-O6-C7-C8 80°; O6-C7-C8-C9 12°; O6-C7-C10-C11 60°       0.8
4          C2-C3-C4-C5 1°; C4-C5-O6-C7 -7°; C5-O6-C7-C8 81°; O6-C7-C8-C9 9°; O6-C7-C10-C11 173°       1.1
5          C2-C3-C4-C5 -119°; C4-C5-O6-C7 -7°; C5-O6-C7-C8 81°; O6-C7-C8-C9 13°; O6-C7-C10-C11 -177°  1.5

C=C(/C=C/Oc1ccccc1)c1ccncc1:

conformer  shape                                                                     energy above the lowest (kJ/mol)
1          C1-C2-C3-C4 172°; C3-C4-O5-C6 156°; C4-O5-C6-C7 -30°; C1-C2-C12-C13 124°  0.0
2          C1-C2-C3-C4 -170°; C3-C4-O5-C6 -5°; C4-O5-C6-C7 -82°; C1-C2-C12-C13 54°   2.9
3          C1-C2-C3-C4 -40°; C3-C4-O5-C6 151°; C4-O5-C6-C7 -29°; C1-C2-C12-C13 -32°  4.1
4          C1-C2-C3-C4 39°; C3-C4-O5-C6 156°; C4-O5-C6-C7 154°; C1-C2-C12-C13 142°   12.5

C=C(/C=C\Oc1ccccc1)c1ccncc1:

conformer  shape                                                                       energy above the lowest (kJ/mol)
1          C1-C2-C3-C4 157°; C3-C4-O5-C6 143°; C4-O5-C6-C7 162°; C1-C2-C12-C13 132°    0.0
2          C1-C2-C3-C4 -160°; C3-C4-O5-C6 -144°; C4-O5-C6-C7 21°; C1-C2-C12-C13 -131°  0.1
3          C1-C2-C3-C4 21°; C3-C4-O5-C6 156°; C4-O5-C6-C7 149°; C1-C2-C12-C13 37°      2.1
4          C1-C2-C3-C4 -24°; C3-C4-O5-C6 -153°; C4-O5-C6-C7 -149°; C1-C2-C12-C13 -36°  2.2

CC#C/C=C(\C)OC(C)=O:

conformer  shape                                energy above the lowest (kJ/mol)
1          C4-C5-O7-C8 115°; C5-O7-C8-C9 177°   0.0
2          C4-C5-O7-C8 -52°; C5-O7-C8-C9 -180°  5.7
3          C4-C5-O7-C8 -87°; C5-O7-C8-C9 2°     19.9